Enthalpies of isomers (calculated, isolated molecules, 298.15 K)

C15H12O2 (±3 kJ/mol):

| isomer | ΔH relative to the lowest isomer listed (kJ/mol) |
| --- | --- |
| O=CCC(=O)c1cccc(-c2ccccc2)c1 | 6 |
| O=Cc1ccc(Cc2ccccc2)c(C=O)c1 | 20 |
| Oc1cc2ccc(Cc3ccccc3)cc2o1 | 5 |
| C(#COc1ccccc1)COc1ccccc1 | 278 |
| Oc1ccc2cc(Cc3ccccc3)oc2c1 | 0 |
| C=C/C=C(/C(=O)c1ccco1)c1ccccc1 | 152 |

C13H25N3O4S (±1.3 kJ/mol):

| isomer | ΔH relative to the lowest isomer listed (kJ/mol) |
| --- | --- |
| CCN[C@@]1(CN)C[C@@H]1NS(=O)(=O)[C@H]1C[C@H]2CCCO[C@H]2O1 | 0 |
| CCN[C@@]1(CN)C[C@@H]1NS(=O)(=O)[C@@H]1C[C@@H]2CCCO[C@@H]2O1 | 10 |
| CCN[C@@]1(CN)C[C@H]1NS(=O)(=O)[C@H]1C[C@@H]2CCCO[C@@H]2O1 | 2 |
| CCN[C@@]1(CN)C[C@@H]1NS(=O)(=O)[C@@H]1C[C@H]2CCCO[C@H]2O1 | 11 |

C13H14F4 (±1.1 kJ/mol):

| isomer | ΔH relative to the lowest isomer listed (kJ/mol) |
| --- | --- |
| FC[C@@H]1CC[C@H](c2ccc(C(F)(F)F)cc2)C1 | 2 |
| FC[C@@H]1CC[C@@H](c2ccc(C(F)(F)F)cc2)C1 | 0 |

C12H15NO3 (±3 kJ/mol):

| isomer | ΔH relative to the lowest isomer listed (kJ/mol) |
| --- | --- |
| CN(C)/C=C/C(=O)OCOc1ccccc1 | 54 |
| CC(C)/C=C/[C@@H](O)c1ccc([N+](=O)[O-])cc1 | 281 |
| COc1ccc(/C=C\OCNC(C)=O)cc1 | 54 |
| CN(C)CC(=O)C(=O)COc1ccccc1 | 124 |
| Nc1ccc(CC(=O)C(=O)CCCO)cc1 | 0 |
| COC(CCO)(OC)c1ccc(C#N)cc1 | 84 |
| CC(=O)OCN(C)/C=C\Oc1ccccc1 | 68 |
| CC(=O)O/C=C\N(C)COc1ccccc1 | 76 |
| COc1ccc(COC(=O)/C=C/CN)cc1 | 63 |
| COc1ccc(CC(=O)C(=O)CCN)cc1 | 55 |
| COCCOC(=O)/C=C/c1ccc(N)cc1 | 38 |
| COCC(OC)(OC)c1ccc(C#N)cc1 | 127 |